Bond strengths, computed (gas phase, 298.15 K, ±0.5 kcal/mol)

NCC(O)CCc1ccccc1:

bond	radicals formed	bond dissociation enthalpy (kcal/mol)
C-N	[NH2] + [CH2]C(O)CCc1ccccc1	88.9
C-C	[CH2]N + O[CH]CCc1ccccc1	82.3
C-O	NC[CH]CCc1ccccc1 + [OH]	99.8
C-C	NC[CH]O + [CH2]Cc1ccccc1	87.1
C-C	[CH2]C(O)CN + [CH2]c1ccccc1	79.2
C-C	[CH2]CC(O)CN + [c]1ccccc1	103.6
N-H	[NH]CC(O)CCc1ccccc1 + [H]	100.4
C-H	N[CH]C(O)CCc1ccccc1 + [H]	94.1
C-H	NC[C](O)CCc1ccccc1 + [H]	92.8
O-H	NCC([O])CCc1ccccc1 + [H]	107.5
C-H	NCC(O)[CH]Cc1ccccc1 + [H]	101.1
C-H	NCC(O)C[CH]c1ccccc1 + [H]	88.9
C-H	NCC(O)CCc1[c]cccc1 + [H]	112.3
C-H	NCC(O)CCc1c[c]ccc1 + [H]	112.3
C-H	NCC(O)CCc1cc[c]cc1 + [H]	112.7

O=P(O)(O)OP(=O)(O)OCBr:

bond	radicals formed	bond dissociation enthalpy (kcal/mol)
O-P	O=[P](O)OP(=O)(O)OCBr + [OH]	127.4
O-P	O=[P](O)O + [O]P(=O)(O)OCBr	124.8
O-P	[O]P(=O)(O)O + O=[P](O)OCBr	123.2
O-P	O=[P](OCBr)OP(=O)(O)O + [OH]	128.3
O-P	O=[P](O)OP(=O)(O)O + [O]CBr	112.8
C-O	[O]P(=O)(O)OP(=O)(O)O + [CH2]Br	94.3
C-Br	[CH2]OP(=O)(O)OP(=O)(O)O + [Br]	71.7
O-H	[O]P(=O)(O)OP(=O)(O)OCBr + [H]	120.9
O-H	[O]P(=O)(OCBr)OP(=O)(O)O + [H]	123.6
C-H	O=P(O)(O)OP(=O)(O)O[CH]Br + [H]	100.5

CN(C)c1ccc2cccc(C(F)(F)F)c2c1:

bond	radicals formed	bond dissociation enthalpy (kcal/mol)
C-N	[CH3] + C[N]c1ccc2cccc(C(F)(F)F)c2c1	69.9
C-N	C[N]C + FC(F)(F)c1cccc2cc[c]cc12	96.1
C-C	CN(C)c1ccc2ccc[c]c2c1 + F[C](F)F	110.5
C-F	CN(C)c1ccc2cccc([C](F)F)c2c1 + [F]	118.9
C-H	[CH2]N(C)c1ccc2cccc(C(F)(F)F)c2c1 + [H]	90.1
C-H	CN(C)c1[c]cc2cccc(C(F)(F)F)c2c1 + [H]	111.1
C-H	CN(C)c1c[c]c2cccc(C(F)(F)F)c2c1 + [H]	113.0
C-H	CN(C)c1ccc2[c]ccc(C(F)(F)F)c2c1 + [H]	113.1
C-H	CN(C)c1ccc2c[c]cc(C(F)(F)F)c2c1 + [H]	113.6
C-H	CN(C)c1ccc2cc[c]c(C(F)(F)F)c2c1 + [H]	113.6
C-H	CN(C)c1[c]c2c(C(F)(F)F)cccc2cc1 + [H]	111.9

O=C(NCO)OCC1CC1:

bond	radicals formed	bond dissociation enthalpy (kcal/mol)
C-N	O=[C]OCC1CC1 + [NH]CO	102.6
C-N	[NH]C(=O)OCC1CC1 + [CH2]O	98.6
C-O	[CH2]NC(=O)OCC1CC1 + [OH]	93.3
C-O	O=[C]NCO + [O]CC1CC1	100.8
C-O	[O]C(=O)NCO + [CH2]C1CC1	88.5
C-C	[CH2]OC(=O)NCO + [CH]1CC1	99.1
N-H	O=C([N]CO)OCC1CC1 + [H]	109.1
C-H	O=C(N[CH]O)OCC1CC1 + [H]	94.4
O-H	[O]CNC(=O)OCC1CC1 + [H]	107.3
C-H	O=C(NCO)O[CH]C1CC1 + [H]	96.7
C-H	O=C(NCO)OC[C]1CC1 + [H]	108.2
C-H	O=C(NCO)OCC1[CH]C1 + [H]	109.3